Conformers (calculated, gas phase, atoms numbered as in the SMILES, hydrogens last, machine-learned potential, ±0.1 kcal/mol)

CC(=O)C/C=N\OC(=O)CC#N:

| conformer | shape | ΔE (kcal/mol) |
| --- | --- | --- |
| 1 | C1-C2-C4-C5 -170°; C2-C4-C5-N6 73°; C5-N6-O7-C8 -178°; N6-O7-C8-O9 -2°; O7-C8-C10-C11 7° | 0.00 |
| 2 | C1-C2-C4-C5 -179°; C2-C4-C5-N6 179°; C5-N6-O7-C8 -177°; N6-O7-C8-O9 1°; O7-C8-C10-C11 -10° | 0.28 |
| 3 | C1-C2-C4-C5 -178°; C2-C4-C5-N6 -179°; C5-N6-O7-C8 -180°; N6-O7-C8-O9 180°; O7-C8-C10-C11 -180° | 0.62 |
| 4 | C1-C2-C4-C5 79°; C2-C4-C5-N6 -99°; C5-N6-O7-C8 -178°; N6-O7-C8-O9 1°; O7-C8-C10-C11 14° | 0.90 |
| 5 | C1-C2-C4-C5 -175°; C2-C4-C5-N6 125°; C5-N6-O7-C8 176°; N6-O7-C8-O9 174°; O7-C8-C10-C11 -65° | 1.52 |

F[C@@H](C[SiH3])c1ccc(Cl)cc1:

| conformer | shape | ΔE (kcal/mol) |
| --- | --- | --- |
| 1 | F1-C2-C3-Si4 -179°; F1-C2-C5-C6 -47° | 0.00 |
| 2 | F1-C2-C3-Si4 -52°; F1-C2-C5-C6 -33° | 0.75 |

CN(CCCl)C(=O)CC(F)(F)F:

| conformer | shape | ΔE (kcal/mol) |
| --- | --- | --- |
| 1 | C1-N2-C3-C4 -108°; N2-C3-C4-Cl5 63°; C1-N2-C6-O7 -178°; N2-C6-C8-C9 -87°; C6-C8-C9-F10 -176° | 0.00 |
| 2 | C1-N2-C3-C4 101°; N2-C3-C4-Cl5 -66°; C1-N2-C6-O7 -178°; N2-C6-C8-C9 -86°; C6-C8-C9-F10 -56° | 0.25 |
| 3 | C1-N2-C3-C4 97°; N2-C3-C4-Cl5 -63°; C1-N2-C6-O7 -174°; N2-C6-C8-C9 -179°; C6-C8-C9-F10 180° | 0.71 |
| 4 | C1-N2-C3-C4 -66°; N2-C3-C4-Cl5 -63°; C1-N2-C6-O7 -3°; N2-C6-C8-C9 82°; C6-C8-C9-F10 -66° | 0.76 |
| 5 | C1-N2-C3-C4 -92°; N2-C3-C4-Cl5 174°; C1-N2-C6-O7 173°; N2-C6-C8-C9 89°; C6-C8-C9-F10 -61° | 1.02 |

CN(C)[C@@H]1C[C@@H](CCO)N[C@H]1Oc1ccccc1B(O)O:

| conformer | shape | ΔE (kcal/mol) |
| --- | --- | --- |
| 1 | C1-N2-C4-C5 -57°; C5-C6-C7-C8 176°; C6-C7-C8-O9 174°; C7-C8-O9-H36 170°; N10-C11-O12-C13 -79° | 0.00 |
| 2 | C1-N2-C4-C5 -75°; C5-C6-C7-C8 -65°; C6-C7-C8-O9 -180°; C7-C8-O9-H36 58°; N10-C11-O12-C13 -65° | 2.96 |
| 3 | C1-N2-C4-C5 -81°; C5-C6-C7-C8 57°; C6-C7-C8-O9 177°; C7-C8-O9-H36 -173°; N10-C11-O12-C13 -166° | 7.59 |
| 4 | C1-N2-C4-C5 172°; C5-C6-C7-C8 -65°; C6-C7-C8-O9 179°; C7-C8-O9-H36 -179°; N10-C11-O12-C13 -83° | 7.89 |
| 5 | C1-N2-C4-C5 172°; C5-C6-C7-C8 -63°; C6-C7-C8-O9 -60°; C7-C8-O9-H36 -63°; N10-C11-O12-C13 -84° | 9.77 |

CN(C)[C@@H]1C[C@H](CCO)N[C@@H]1Oc1ccccc1B(O)O:

| conformer | shape | ΔE (kcal/mol) |
| --- | --- | --- |
| 1 | C1-N2-C4-C5 -59°; C5-C6-C7-C8 76°; C6-C7-C8-O9 -63°; C7-C8-O9-H36 -176°; N10-C11-O12-C13 105°; hydrogen bond O20-H···N2 1.93 Å | 0.00 |
| 2 | C1-N2-C4-C5 -60°; C5-C6-C7-C8 178°; C6-C7-C8-O9 -63°; C7-C8-O9-H36 69°; N10-C11-O12-C13 106°; hydrogen bond O21-H···N2 1.92 Å | 0.03 |
| 3 | C1-N2-C4-C5 -58°; C5-C6-C7-C8 177°; C6-C7-C8-O9 177°; C7-C8-O9-H36 59°; N10-C11-O12-C13 89°; hydrogen bond O20-H···N2 2.04 Å | 1.30 |
| 4 | C1-N2-C4-C5 -51°; C5-C6-C7-C8 73°; C6-C7-C8-O9 -65°; C7-C8-O9-H36 -175°; N10-C11-O12-C13 146°; hydrogen bond O20-H···N10 2.23 Å | 6.42 |

CN(C)[C@@H]1C[C@H](CCO)N[C@H]1Oc1ccccc1B(O)O:

| conformer | shape | ΔE (kcal/mol) |
| --- | --- | --- |
| 1 | C1-N2-C4-C5 55°; C5-C6-C7-C8 75°; C6-C7-C8-O9 -65°; C7-C8-O9-H36 -179°; N10-C11-O12-C13 -169° | 0.00 |
| 2 | C1-N2-C4-C5 -70°; C5-C6-C7-C8 66°; C6-C7-C8-O9 175°; C7-C8-O9-H36 63°; N10-C11-O12-C13 -170° | 0.61 |
| 3 | C1-N2-C4-C5 -69°; C5-C6-C7-C8 66°; C6-C7-C8-O9 63°; C7-C8-O9-H36 179°; N10-C11-O12-C13 -62° | 1.38 |
| 4 | C1-N2-C4-C5 -75°; C5-C6-C7-C8 79°; C6-C7-C8-O9 -66°; C7-C8-O9-H36 -179°; N10-C11-O12-C13 -162° | 6.84 |
| 5 | C1-N2-C4-C5 55°; C5-C6-C7-C8 -179°; C6-C7-C8-O9 -55°; C7-C8-O9-H36 62°; N10-C11-O12-C13 -175° | 7.47 |